Reaction enthalpies from bond strengths, calculated (isolated molecules, 298.15 K, bond dissociation enthalpies in kcal/mol, ±0.6 kcal/mol)

COC(=O)c1cc(OC(C)=O)c(S)o1 + hydrogen fluoride (F) -> fluoromethane (CF) + COC(=O)c1cc(OC=O)c(S)o1; broken C-C in COC(=O)c1cc(OC(C)=O)c(S)o1 96.7, F-H in hydrogen fluoride (F) 136.3; formed C-F in fluoromethane (CF) 110.3, C-H in COC(=O)c1cc(OC=O)c(S)o1 100.7; ΔH 233.0 - 211.0 = 22.0 kcal/mol